Calculated forces (±0.009 eV/Å), one bond to hydrogen stretched or pressed. Atoms in the order of the SMILES, hydrogens last

| molecule | bond | relaxed length (Å) | length (Å) | force on H, away from its neighbour (eV/Å) | energy above the relaxed shape (eV) |
| --- | --- | --- | --- | --- | --- |
| S[C@H]1CC=CCC1 | C6–H14 | 1.092 | 1.311 | -3.832 | 0.516 |
| CC/C=C/[C@H]1C[C@H]1C1CCC1 | C5–H19 | 1.083 | 1.409 | -4.511 | 1.001 |
| O=C/C=C/C=C/c1ccncc1 | C11–H20 | 1.082 | 1.190 | -2.763 | 0.166 |
| CSC(=O)CCC(=O)c1ccc(N)cc1 | N13–H25 | 1.004 | 1.105 | -3.361 | 0.188 |
| CC(C)(C)C[C@](O)(C#N)[N+](=O)[O-] | C5–H22 | 1.089 | 1.002 | 3.712 | 0.148 |
| C=CCc1cccc(/C=C\C)c1 | C3–H17 | 1.091 | 1.310 | -3.834 | 0.515 |